## Conformers of COC(=O)CSc1nnc(C#Cc2cc(F)nc(OC)c2)o1, computed (gas phase, atoms numbered as in the SMILES, hydrogens last, machine-learned potential, ±0.1 kcal/mol)

| conformer | shape | relative energy (kcal/mol) |
| --- | --- | --- |
| 1 | C1-O2-C3-O4 -2°; O2-C3-C5-S6 -166°; C3-C5-S6-C7 68°; C5-S6-C7-N8 4°; N17-C18-O19-C20 0° | 0.00 |
| 2 | C1-O2-C3-O4 -2°; O2-C3-C5-S6 -162°; C3-C5-S6-C7 67°; C5-S6-C7-N8 2°; N17-C18-O19-C20 0° | 0.05 |
| 3 | C1-O2-C3-O4 0°; O2-C3-C5-S6 177°; C3-C5-S6-C7 -179°; C5-S6-C7-N8 -1°; N17-C18-O19-C20 -1° | 0.32 |
| 4 | C1-O2-C3-O4 -5°; O2-C3-C5-S6 -20°; C3-C5-S6-C7 -64°; C5-S6-C7-N8 1°; N17-C18-O19-C20 0° | 0.81 |